Computed conformers (gas phase, atoms numbered as in the SMILES, hydrogens last, ±0.1 kcal/mol)

**CSc1cccc(/C(=N/O)OC(=O)c2cccc(C)c2C(=O)O)c1**

conformer: shape | relative energy (kcal/mol)
1: C1-S2-C3-C4 178°; C6-C7-C8-N9 177°; C8-N9-O10-H31 -177°; C7-C8-O11-C12 -103°; C8-O11-C12-O13 9° | 0.00
2: C1-S2-C3-C4 1°; C6-C7-C8-N9 -5°; C8-N9-O10-H31 177°; C7-C8-O11-C12 109°; C8-O11-C12-O13 -12° | 0.43
3: C1-S2-C3-C4 -178°; C6-C7-C8-N9 147°; C8-N9-O10-H31 -180°; C7-C8-O11-C12 -111°; C8-O11-C12-O13 -1° | 0.65
4: C1-S2-C3-C4 0°; C6-C7-C8-N9 169°; C8-N9-O10-H31 177°; C7-C8-O11-C12 96°; C8-O11-C12-O13 -7° | 0.89
5: C1-S2-C3-C4 66°; C6-C7-C8-N9 22°; C8-N9-O10-H31 -176°; C7-C8-O11-C12 67°; C8-O11-C12-O13 4° | 2.13

**CSc1cccc(/C(=N\O)OC(=O)c2cccc(C)c2C(=O)O)c1**

1: C1-S2-C3-C4 178°; C6-C7-C8-N9 -133°; C8-N9-O10-H31 177°; C7-C8-O11-C12 100°; C8-O11-C12-O13 6° | 0.00
2: C1-S2-C3-C4 -180°; C6-C7-C8-N9 130°; C8-N9-O10-H31 -177°; C7-C8-O11-C12 -96°; C8-O11-C12-O13 -6° | 0.00
3: C1-S2-C3-C4 179°; C6-C7-C8-N9 127°; C8-N9-O10-H31 -177°; C7-C8-O11-C12 -94°; C8-O11-C12-O13 -7° | 0.02
4: C1-S2-C3-C4 179°; C6-C7-C8-N9 -148°; C8-N9-O10-H31 176°; C7-C8-O11-C12 72°; C8-O11-C12-O13 8° | 0.27
5: C1-S2-C3-C4 -127°; C6-C7-C8-N9 32°; C8-N9-O10-H31 174°; C7-C8-O11-C12 -137°; C8-O11-C12-O13 4° | 0.60

**CNc1ncnc2c1CCC[C@@H]2NC[C@@H]1Cc2ccccc2CS1**

1: C1-N2-C3-N4 -8°; C11-C12-N13-C14 75°; C12-N13-C14-C15 177°; N13-C14-C15-C16 60° | 0.00
2: C1-N2-C3-N4 -8°; C11-C12-N13-C14 80°; C12-N13-C14-C15 -174°; N13-C14-C15-C16 -61°; hydrogen bond N13-H···N6 2.15 Å | 1.26
3: C1-N2-C3-N4 4°; C11-C12-N13-C14 85°; C12-N13-C14-C15 96°; N13-C14-C15-C16 -64° | 1.67
4: C1-N2-C3-N4 7°; C11-C12-N13-C14 79°; C12-N13-C14-C15 65°; N13-C14-C15-C16 179° | 1.83
5: C1-N2-C3-N4 -5°; C11-C12-N13-C14 141°; C12-N13-C14-C15 -174°; N13-C14-C15-C16 -67° | 2.93

**CNc1ncnc2c1CCC[C@@H]2NC[C@H]1Cc2ccccc2CS1**

1: C1-N2-C3-N4 -8°; C11-C12-N13-C14 -62°; C12-N13-C14-C15 -176°; N13-C14-C15-C16 72° | 0.00
2: C1-N2-C3-N4 -3°; C11-C12-N13-C14 78°; C12-N13-C14-C15 179°; N13-C14-C15-C16 65°; hydrogen bond N13-H···N6 2.17 Å | 0.34
3: C1-N2-C3-N4 -6°; C11-C12-N13-C14 85°; C12-N13-C14-C15 67°; N13-C14-C15-C16 62°; hydrogen bond N13-H···N6 2.16 Å | 0.57
4: C1-N2-C3-N4 6°; C11-C12-N13-C14 79°; C12-N13-C14-C15 -177°; N13-C14-C15-C16 64° | 0.71
5: C1-N2-C3-N4 7°; C11-C12-N13-C14 176°; C12-N13-C14-C15 -55°; N13-C14-C15-C16 -176° | 0.93

**CC(=O)O[C@@H](O)/C=C/Cl**

1: C1-C2-O4-C5 179°; C2-O4-C5-O6 66°; O4-C5-O6-H14 -72°; O4-C5-C7-C8 -129°; hydrogen bond O6-H···O3 2.14 Å | 0.00
2: C1-C2-O4-C5 179°; C2-O4-C5-O6 66°; O4-C5-O6-H14 -72°; O4-C5-C7-C8 4°; hydrogen bond O6-H···O3 2.16 Å | 0.76
3: C1-C2-O4-C5 -179°; C2-O4-C5-O6 -58°; O4-C5-O6-H14 68°; O4-C5-C7-C8 114°; hydrogen bond O6-H···O3 2.07 Å | 2.06
4: C1-C2-O4-C5 -177°; C2-O4-C5-O6 -57°; O4-C5-O6-H14 64°; O4-C5-C7-C8 -143°; hydrogen bond O6-H···O3 2.01 Å | 2.24
5: C1-C2-O4-C5 -179°; C2-O4-C5-O6 -54°; O4-C5-O6-H14 66°; O4-C5-C7-C8 15°; hydrogen bond O6-H···O3 2.02 Å | 3.14

**CN(C)[C@@H]1CC[C@](C(C)(C)C)(S(N)(=O)=O)C1**

1: C1-N2-C4-C5 178°; C6-C7-C8-C9 68°; C6-C7-S12-N13 -48°; C7-S12-N13-H37 -115° | 0.00
2: C1-N2-C4-C5 -78°; C6-C7-C8-C9 70°; C6-C7-S12-N13 -161°; C7-S12-N13-H37 125° | 1.74
3: C1-N2-C4-C5 64°; C6-C7-C8-C9 -48°; C6-C7-S12-N13 -161°; C7-S12-N13-H37 126° | 1.83
4: C1-N2-C4-C5 -77°; C6-C7-C8-C9 -54°; C6-C7-S12-N13 63°; C7-S12-N13-H37 115° | 3.32